Calculated bond dissociation enthalpies (gas phase, 298.15 K, ±0.4 kcal/mol):

**CCc1ccncc1C**

{"bond": "C-C", "radicals_formed": "[CH3] (methyl radical) + [CH2]c1ccncc1C", "bond_dissociation_enthalpy_kcal_per_mol": 78.0}
{"bond": "C-H", "radicals_formed": "C[CH]c1ccncc1C + [H] (hydrogen atom)", "bond_dissociation_enthalpy_kcal_per_mol": 87.6}
{"bond": "C-H", "radicals_formed": "[CH2]c1cnccc1CC + [H] (hydrogen atom)", "bond_dissociation_enthalpy_kcal_per_mol": 89.8}
{"bond": "C-H", "radicals_formed": "[CH2]Cc1ccncc1C + [H] (hydrogen atom)", "bond_dissociation_enthalpy_kcal_per_mol": 101.4}
{"bond": "C-C", "radicals_formed": "[CH2]C (ethyl radical) + Cc1[c]ccnc1", "bond_dissociation_enthalpy_kcal_per_mol": 101.7}
{"bond": "C-C", "radicals_formed": "CCc1[c]cncc1 + [CH3] (methyl radical)", "bond_dissociation_enthalpy_kcal_per_mol": 103.5}
{"bond": "C-H", "radicals_formed": "CCc1ccn[c]c1C + [H] (hydrogen atom)", "bond_dissociation_enthalpy_kcal_per_mol": 106.9}
{"bond": "C-H", "radicals_formed": "CCc1c[c]ncc1C + [H] (hydrogen atom)", "bond_dissociation_enthalpy_kcal_per_mol": 107.4}
{"bond": "C-H", "radicals_formed": "CCc1[c]cncc1C + [H] (hydrogen atom)", "bond_dissociation_enthalpy_kcal_per_mol": 112.4}

**CC(CCC=O)C(N)=O**

{"bond": "C-C", "radicals_formed": "[CH3] (methyl radical) + NC(=O)[CH]CCC=O", "bond_dissociation_enthalpy_kcal_per_mol": 83.8}
{"bond": "C-C", "radicals_formed": "C[CH]C(N)=O + [CH2]CC=O", "bond_dissociation_enthalpy_kcal_per_mol": 83.9}
{"bond": "C-C", "radicals_formed": "[CH2]C(C)C(N)=O + [CH2]C=O", "bond_dissociation_enthalpy_kcal_per_mol": 85.1}
{"bond": "C-C", "radicals_formed": "[CH2]CC(C)C(N)=O + [CH]=O (formyl radical)", "bond_dissociation_enthalpy_kcal_per_mol": 85.4}
{"bond": "C-C", "radicals_formed": "C[CH]CCC=O + N[C]=O", "bond_dissociation_enthalpy_kcal_per_mol": 87.2}
{"bond": "C-H", "radicals_formed": "CC(CC[C]=O)C(N)=O + [H] (hydrogen atom)", "bond_dissociation_enthalpy_kcal_per_mol": 89.7}
{"bond": "C-H", "radicals_formed": "CC(C[CH]C=O)C(N)=O + [H] (hydrogen atom)", "bond_dissociation_enthalpy_kcal_per_mol": 91.4}
{"bond": "C-H", "radicals_formed": "C[C](CCC=O)C(N)=O + [H] (hydrogen atom)", "bond_dissociation_enthalpy_kcal_per_mol": 91.5}
{"bond": "C-H", "radicals_formed": "CC([CH]CC=O)C(N)=O + [H] (hydrogen atom)", "bond_dissociation_enthalpy_kcal_per_mol": 98.4}
{"bond": "C-N", "radicals_formed": "CC([C]=O)CCC=O + [NH2] (amino radical)", "bond_dissociation_enthalpy_kcal_per_mol": 99.5}
{"bond": "C-H", "radicals_formed": "[CH2]C(CCC=O)C(N)=O + [H] (hydrogen atom)", "bond_dissociation_enthalpy_kcal_per_mol": 102.3}
{"bond": "N-H", "radicals_formed": "CC(CCC=O)C([NH])=O + [H] (hydrogen atom)", "bond_dissociation_enthalpy_kcal_per_mol": 113.0}

**CC(C=O)CC=O**

{"bond": "C-C", "radicals_formed": "C[CH]C=O + [CH2]C=O", "bond_dissociation_enthalpy_kcal_per_mol": 72.6}
{"bond": "C-C", "radicals_formed": "[CH3] (methyl radical) + O=C[CH]CC=O", "bond_dissociation_enthalpy_kcal_per_mol": 80.9}
{"bond": "C-C", "radicals_formed": "C[CH]CC=O + [CH]=O (formyl radical)", "bond_dissociation_enthalpy_kcal_per_mol": 82.6}
{"bond": "C-C", "radicals_formed": "[CH2]C(C)C=O + [CH]=O (formyl radical)", "bond_dissociation_enthalpy_kcal_per_mol": 84.4}
{"bond": "C-H", "radicals_formed": "C[C](C=O)CC=O + [H] (hydrogen atom)", "bond_dissociation_enthalpy_kcal_per_mol": 87.4}
{"bond": "C-H", "radicals_formed": "CC(C=O)C[C]=O + [H] (hydrogen atom)", "bond_dissociation_enthalpy_kcal_per_mol": 89.9}
{"bond": "C-H", "radicals_formed": "CC([C]=O)CC=O + [H] (hydrogen atom)", "bond_dissociation_enthalpy_kcal_per_mol": 90.0}
{"bond": "C-H", "radicals_formed": "CC([CH]C=O)C=O + [H] (hydrogen atom)", "bond_dissociation_enthalpy_kcal_per_mol": 91.4}
{"bond": "C-H", "radicals_formed": "[CH2]C(C=O)CC=O + [H] (hydrogen atom)", "bond_dissociation_enthalpy_kcal_per_mol": 101.5}

**CP(C)C1=CC1**

{"bond": "C-P", "radicals_formed": "[CH3] (methyl radical) + C[P]C1=CC1", "bond_dissociation_enthalpy_kcal_per_mol": 69.3}
{"bond": "C-P", "radicals_formed": "C[P]C + [C]1=CC1", "bond_dissociation_enthalpy_kcal_per_mol": 86.9}
{"bond": "C-H", "radicals_formed": "[CH2]P(C)C1=CC1 + [H] (hydrogen atom)", "bond_dissociation_enthalpy_kcal_per_mol": 98.1}
{"bond": "C-H", "radicals_formed": "CP(C)C1=C[CH]1 + [H] (hydrogen atom)", "bond_dissociation_enthalpy_kcal_per_mol": 99.2}
{"bond": "C-H", "radicals_formed": "CP(C)C1=[C]C1 + [H] (hydrogen atom)", "bond_dissociation_enthalpy_kcal_per_mol": 108.4}

**C=CCC#CCCl**

{"bond": "C-Cl", "radicals_formed": "[CH2]C#CCC=C + [Cl] (chlorine atom)", "bond_dissociation_enthalpy_kcal_per_mol": 70.2}
{"bond": "C-H", "radicals_formed": "C=C[CH]C#CCCl + [H] (hydrogen atom)", "bond_dissociation_enthalpy_kcal_per_mol": 78.9}
{"bond": "C-H", "radicals_formed": "C=CCC#C[CH]Cl + [H] (hydrogen atom)", "bond_dissociation_enthalpy_kcal_per_mol": 87.1}
{"bond": "C-C", "radicals_formed": "[CH]=C (vinyl radical) + [CH2]C#CCCl", "bond_dissociation_enthalpy_kcal_per_mol": 89.2}
{"bond": "C-H", "radicals_formed": "C=[C]CC#CCCl + [H] (hydrogen atom)", "bond_dissociation_enthalpy_kcal_per_mol": 109.2}
{"bond": "C-C", "radicals_formed": "[CH2]C=C (allyl radical) + [C]#CCCl", "bond_dissociation_enthalpy_kcal_per_mol": 111.1}
{"bond": "C-H", "radicals_formed": "[CH]=CCC#CCCl + [H] (hydrogen atom)", "bond_dissociation_enthalpy_kcal_per_mol": 112.2}
{"bond": "C-C", "radicals_formed": "[C]#CCC=C + [CH2]Cl", "bond_dissociation_enthalpy_kcal_per_mol": 120.3}

**COP(=O)(O)OCCO**

{"bond": "C-C", "radicals_formed": "[CH2]OP(=O)(O)OC + [CH2]O", "bond_dissociation_enthalpy_kcal_per_mol": 92.0}
{"bond": "C-H", "radicals_formed": "COP(=O)(O)OC[CH]O + [H] (hydrogen atom)", "bond_dissociation_enthalpy_kcal_per_mol": 93.1}
{"bond": "C-O", "radicals_formed": "[CH3] (methyl radical) + [O]P(=O)(O)OCCO", "bond_dissociation_enthalpy_kcal_per_mol": 94.4}
{"bond": "C-O", "radicals_formed": "COP([O])(=O)O + [CH2]CO", "bond_dissociation_enthalpy_kcal_per_mol": 97.4}
{"bond": "C-O", "radicals_formed": "[CH2]COP(=O)(O)OC + [OH] (hydroxyl radical)", "bond_dissociation_enthalpy_kcal_per_mol": 99.4}
{"bond": "C-H", "radicals_formed": "COP(=O)(O)O[CH]CO + [H] (hydrogen atom)", "bond_dissociation_enthalpy_kcal_per_mol": 100.2}
{"bond": "C-H", "radicals_formed": "[CH2]OP(=O)(O)OCCO + [H] (hydrogen atom)", "bond_dissociation_enthalpy_kcal_per_mol": 100.6}
{"bond": "O-H", "radicals_formed": "COP(=O)(O)OCC[O] + [H] (hydrogen atom)", "bond_dissociation_enthalpy_kcal_per_mol": 109.0}
{"bond": "O-P", "radicals_formed": "C[O] (methoxy radical) + O=[P](O)OCCO", "bond_dissociation_enthalpy_kcal_per_mol": 115.3}
{"bond": "O-P", "radicals_formed": "CO[P](=O)O + [O]CCO", "bond_dissociation_enthalpy_kcal_per_mol": 116.5}
{"bond": "O-H", "radicals_formed": "COP([O])(=O)OCCO + [H] (hydrogen atom)", "bond_dissociation_enthalpy_kcal_per_mol": 117.2}
{"bond": "O-P", "radicals_formed": "CO[P](=O)OCCO + [OH] (hydroxyl radical)", "bond_dissociation_enthalpy_kcal_per_mol": 125.8}

**CSc1ncc[nH]1**

{"bond": "C-S", "radicals_formed": "[CH3] (methyl radical) + [S]c1ncc[nH]1", "bond_dissociation_enthalpy_kcal_per_mol": 64.2}
{"bond": "N-H", "radicals_formed": "CSC1=NC=C[N]1 + [H] (hydrogen atom)", "bond_dissociation_enthalpy_kcal_per_mol": 86.5}
{"bond": "C-S", "radicals_formed": "C[S] + [c]1ncc[nH]1", "bond_dissociation_enthalpy_kcal_per_mol": 91.6}
{"bond": "C-H", "radicals_formed": "[CH2]Sc1ncc[nH]1 + [H] (hydrogen atom)", "bond_dissociation_enthalpy_kcal_per_mol": 95.5}
{"bond": "C-H", "radicals_formed": "CSc1n[c]c[nH]1 + [H] (hydrogen atom)", "bond_dissociation_enthalpy_kcal_per_mol": 117.7}
{"bond": "C-H", "radicals_formed": "CSc1nc[c][nH]1 + [H] (hydrogen atom)", "bond_dissociation_enthalpy_kcal_per_mol": 120.4}